**Electron affinities of radicals, calculated (isolated molecules, 298.15 K, ±0.5 kcal/mol)**

radical: anion | electron affinity (kcal/mol)
N#C[CH]OC(=O)CCl: N#C[CH-]OC(=O)CCl | 48.5
N#CCOC(=O)[CH]Cl: N#CCOC(=O)[CH-]Cl | 56.9